## Molecules in contact (computed, isolated molecules, best geometry found, against the relaxed molecules far apart, machine-learned potential, ±0.4 kJ/mol)

pair                interaction energy (kJ/mol)  closest contact
C#CC=C=O with OC=O  -28                          H···O 2.28 Å